Calculated positions (Å) and forces (eV/Å, ±0.009), distorted molecules. Atoms in the order of the SMILES, hydrogens last

# N#C[C@@H](O)C(=O)CO

Energy above the relaxed shape: 6.39 eV

atom	x (Å)	y (Å)	z (Å)	Fx (eV/Å)	Fy (eV/Å)	Fz (eV/Å)
N1	-2.33	-1.07	-0.67	-0.85	0.26	-0.34
C2	-1.23	-1.19	-0.37	1.37	-1.09	0.91
C3	0.20	-1.25	0.09	-0.41	2.89	0.14
O4	0.97	-2.28	-0.41	-3.27	-1.27	3.94
C5	0.68	0.34	-0.52	8.00	-7.48	0.41
O6	2.01	0.09	-1.09	-7.83	2.79	2.50
C7	0.02	1.43	0.18	5.30	2.76	1.95
O8	-0.94	1.21	1.22	17.44	6.57	10.61
H9	0.27	-1.13	1.24	-0.29	-0.31	-2.02
H10	1.42	-1.90	-1.08	3.05	2.01	-3.94
H11	1.15	2.24	0.48	-3.48	-2.42	-0.20
H12	-0.24	2.01	-0.63	-1.94	2.19	-1.66
H13	-1.49	0.98	0.74	-17.10	-6.90	-12.30

# N#CC[C@@H]1COC(=O)[C@H]1c1ccc([N+](=O)[O-])cc1

Energy above the relaxed shape: 0.56 eV

atom	x (Å)	y (Å)	z (Å)	Fx (eV/Å)	Fy (eV/Å)	Fz (eV/Å)
N1	-0.89	-2.42	3.22	1.29	0.57	-0.55
C2	0.05	-1.95	2.71	-1.27	-0.42	0.08
C3	1.15	-1.28	1.98	0.56	-0.94	1.60
C4	0.90	0.17	1.78	-1.23	1.58	-0.31
C5	0.67	1.00	3.03	2.23	0.43	0.61
O6	-0.05	2.17	2.63	1.09	-0.25	1.72
C7	-0.68	1.91	1.52	-0.60	0.85	-1.72
O8	-1.31	2.75	0.95	-0.63	0.30	-0.40
C9	-0.44	0.51	1.06	-0.38	-1.25	0.15
C10	-0.45	0.28	-0.42	-0.45	-0.77	1.34
C11	0.12	1.14	-1.29	1.53	2.15	-0.69
C12	0.21	0.88	-2.66	-0.21	0.23	1.17
C13	-0.33	-0.29	-3.09	-0.72	-1.14	-1.42
N14	-0.32	-0.60	-4.58	1.86	3.70	2.98
O15	-0.82	-1.60	-4.89	-1.55	-3.19	-1.89
O16	0.25	0.24	-5.27	-0.23	-0.45	-0.54
C17	-0.97	-1.20	-2.26	0.59	0.82	1.56
C18	-0.99	-0.91	-0.88	-1.05	-1.49	-0.91
H19	2.04	-1.41	2.62	-0.14	0.03	-0.43
H20	1.34	-1.78	1.05	-0.01	-0.26	-0.40
H21	1.73	0.64	1.24	-0.16	-0.24	-0.13
H22	0.12	0.48	3.79	-0.61	-0.46	0.54
H23	1.64	1.33	3.48	-0.97	-0.12	-0.32
H24	-1.27	-0.08	1.54	0.86	0.30	-0.38
H25	0.58	2.07	-0.89	-0.42	-0.55	-0.38
H26	0.62	1.56	-3.35	0.43	0.53	-0.44
H27	-1.37	-2.11	-2.64	-0.31	-0.54	-0.34
H28	-1.50	-1.61	-0.20	0.49	0.58	-0.48

# O/C(=C/F)CC1CCC1

Energy above the relaxed shape: 0.14 eV

atom	x (Å)	y (Å)	z (Å)	Fx (eV/Å)	Fy (eV/Å)	Fz (eV/Å)
O1	1.71	-1.55	-1.43	0.01	-0.02	-0.01
C2	1.76	-0.33	-0.80	0.00	0.01	0.00
C3	2.81	0.06	-0.10	0.04	0.00	0.02
F4	2.83	1.27	0.52	-0.01	-0.01	-0.01
C5	0.51	0.46	-0.99	-0.02	0.02	0.01
C6	-0.68	-0.18	-0.28	-0.03	-0.09	-0.05
C7	-0.68	-0.21	1.26	-1.73	-2.71	-1.24
C8	-2.20	0.07	1.21	-0.04	-0.09	-0.01
C9	-2.00	0.60	-0.23	0.02	0.01	-0.01
H10	2.53	-2.02	-1.26	-0.01	0.01	0.00
H11	3.72	-0.50	0.05	-0.02	0.01	0.00
H12	0.66	1.47	-0.60	0.01	0.00	-0.01
H13	0.30	0.54	-2.06	0.00	0.00	0.00
H14	-0.85	-1.18	-0.68	0.00	0.02	-0.01
H15	-0.17	0.58	1.63	1.82	2.86	1.33
H16	-0.34	-1.11	1.76	-0.04	-0.06	-0.03
H17	-2.77	-0.85	1.22	0.00	0.03	0.00
H18	-2.61	0.75	1.95	0.00	0.01	0.01
H19	-2.77	0.38	-0.97	0.00	0.00	0.00
H20	-1.82	1.68	-0.23	0.00	0.00	0.00